Molecules relaxed and distorted: computed positions (Å); atoms in the order of the SMILES, hydrogens last

C=C[C@H](C=O)S/C=C/OC(F)(F)F

Relaxed:
atom  x (Å)  y (Å)  z (Å)
C1    0.06   2.95   1.06
C2    -0.53  1.82   0.68
C3    -1.21  1.68   -0.64
C4    -2.59  1.07   -0.58
O5    -2.99  0.41   0.35
S6    -0.30  0.58   -1.80
C7    -0.28  -0.91  -0.88
C8    0.89   -1.44  -0.55
O9    0.92   -2.69  0.05
C10   2.13   -3.07  0.52
F11   2.59   -2.23  1.45
F12   1.99   -4.27  1.06
F13   3.05   -3.14  -0.44
H14   0.55   3.02   2.02
H15   0.09   3.82   0.42
H16   -0.56  0.96   1.33
H17   -1.25  2.62   -1.18
H18   -3.20  1.22   -1.49
H19   -1.21  -1.41  -0.64
H20   1.85   -0.97  -0.74

1.19 eV higher:
atom  x (Å)  y (Å)  z (Å)
C1    0.03   2.91   1.08
C2    -0.55  1.81   0.72
C3    -1.15  1.61   -0.63
C4    -2.61  1.04   -0.55
O5    -2.96  0.37   0.33
S6    -0.29  0.55   -1.86
C7    -0.29  -0.93  -0.91
C8    0.88   -1.39  -0.56
O9    1.02   -2.69  0.04
C10   2.18   -3.09  0.53
F11   2.59   -2.27  1.44
F12   1.96   -4.34  1.09
F13   3.05   -3.13  -0.42
H14   0.54   3.01   2.02
H15   0.08   3.88   0.42
H16   -0.51  1.01   1.26
H17   -1.21  2.60   -1.24
H18   -3.27  1.16   -1.46
H19   -1.24  -1.46  -0.61
H20   1.86   -0.94  -0.74

CC(=O)NC[C@H](O)[C@H](O)C=O

1.11 eV higher:
atom  x (Å)  y (Å)  z (Å)
C1    -1.87  -1.28  -2.24
C2    -1.43  -0.15  -1.35
O3    -1.20  0.83   -1.75
N4    -1.35  -0.42  -0.03
C5    -1.01  0.59   0.96
C6    0.44   1.07   0.92
O7    0.68   2.04   -0.07
C8    1.39   -0.12  0.72
O9    1.09   -1.16  1.60
C10   2.82   0.33   0.90
O11   3.55   -0.24  1.68
H12   -2.80  -0.99  -2.73
H13   -2.02  -2.21  -1.70
H14   -1.12  -1.42  -3.01
H15   -1.46  -1.37  0.28
H16   -1.21  0.15   1.94
H17   -1.65  1.46   0.83
H18   0.65   1.53   1.89
H19   0.09   1.85   -0.81
H20   1.29   -0.44  -0.33
H21   1.92   -1.38  2.05
H22   3.15   1.19   0.31

Relaxed:
atom  x (Å)  y (Å)  z (Å)
C1    -1.87  -1.28  -2.24
C2    -1.43  -0.15  -1.35
O3    -1.16  0.96   -1.80
N4    -1.35  -0.42  -0.03
C5    -1.01  0.59   0.96
C6    0.44   1.07   0.92
O7    0.68   2.04   -0.07
C8    1.39   -0.12  0.72
O9    1.09   -1.16  1.60
C10   2.82   0.33   0.90
O11   3.55   -0.24  1.68
H12   -2.80  -0.99  -2.73
H13   -2.02  -2.21  -1.70
H14   -1.12  -1.42  -3.01
H15   -1.46  -1.37  0.28
H16   -1.21  0.15   1.94
H17   -1.65  1.46   0.83
H18   0.65   1.53   1.89
H19   0.09   1.85   -0.81
H20   1.29   -0.44  -0.33
H21   1.92   -1.38  2.05
H22   3.15   1.19   0.31

C=CCC#CN(C)C

1.48 eV higher:
atom  x (Å)  y (Å)  z (Å)
C1    1.60   -1.79  -2.10
C2    2.23   -0.66  -2.07
C3    1.88   0.56   -1.14
C4    0.78   0.39   -0.30
C5    -0.25  0.26   0.42
N6    -1.34  0.07   1.06
C7    -2.47  0.86   0.68
C8    -1.13  -0.02  2.49
H9    0.55   -1.88  -1.45
H10   1.82   -2.62  -2.70
H11   3.18   -0.57  -2.65
H12   2.85   0.74   -0.51
H13   1.85   1.37   -1.82
H14   -2.59  0.87   -0.43
H15   -2.26  1.98   0.91
H16   -3.32  0.60   1.08
H17   -0.82  0.92   2.96
H18   -2.03  -0.38  2.96
H19   -0.41  -0.75  2.71

Relaxed:
atom  x (Å)  y (Å)  z (Å)
C1    1.51   -1.79  -2.07
C2    2.25   -0.69  -2.03
C3    1.96   0.52   -1.17
C4    0.76   0.42   -0.34
C5    -0.24  0.25   0.31
N6    -1.36  0.05   1.04
C7    -2.47  0.93   0.68
C8    -1.14  -0.02  2.48
H9    0.62   -1.89  -1.46
H10   1.78   -2.62  -2.71
H11   3.14   -0.61  -2.65
H12   2.83   0.71   -0.53
H13   1.88   1.40   -1.82
H14   -2.62  0.89   -0.40
H15   -2.28  1.97   0.97
H16   -3.37  0.58   1.17
H17   -0.87  0.96   2.90
H18   -2.05  -0.37  2.96
H19   -0.33  -0.72  2.68

Cc1ccc(/C=C\C(=O)OCS)cc1

2.32 eV higher:
atom  x (Å)  y (Å)  z (Å)
C1    -2.30  -1.18  3.82
C2    -1.70  -1.09  2.35
C3    -0.74  -0.18  2.10
C4    -0.19  -0.10  0.89
C5    -0.61  -1.04  -0.15
C6    -0.08  -0.90  -1.48
C7    0.81   -0.34  -2.24
C8    1.57   0.80   -1.93
O9    1.76   1.45   -0.85
O10   2.24   1.36   -3.05
C11   3.13   2.44   -2.80
S12   2.15   4.02   -2.81
C13   -1.63  -1.90  0.24
C14   -2.12  -2.10  1.40
H15   -3.02  -2.00  3.90
H16   -2.94  -0.27  4.04
H17   -1.57  -1.24  4.60
H18   -0.36  0.55   2.93
H19   0.64   0.61   0.64
H20   -0.52  -1.77  -2.03
H21   0.91   -0.62  -3.24
H22   3.75   2.44   -3.78
H23   3.69   2.32   -1.92
H24   1.78   3.90   -1.61
H25   -1.88  -2.57  -0.58
H26   -2.90  -2.72  1.62

Relaxed:
atom  x (Å)  y (Å)  z (Å)
C1    -2.31  -1.15  3.81
C2    -1.71  -1.10  2.44
C3    -0.72  -0.17  2.13
C4    -0.15  -0.10  0.86
C5    -0.57  -0.97  -0.15
C6    -0.07  -1.02  -1.52
C7    0.80   -0.29  -2.26
C8    1.60   0.88   -1.92
O9    1.71   1.45   -0.86
O10   2.27   1.29   -3.02
C11   3.08   2.45   -2.84
S12   2.16   3.99   -2.82
C13   -1.56  -1.91  0.17
C14   -2.12  -1.98  1.44
H15   -2.97  -2.01  3.93
H16   -2.90  -0.25  4.00
H17   -1.54  -1.21  4.58
H18   -0.38  0.51   2.89
H19   0.61   0.63   0.65
H20   -0.52  -1.83  -2.08
H21   0.93   -0.60  -3.29
H22   3.73   2.49   -3.71
H23   3.66   2.35   -1.93
H24   1.73   3.87   -1.56
H25   -1.89  -2.61  -0.60
H26   -2.88  -2.72  1.65

O=C1NC(=O)[C@H]([N+](=O)[O-])[C@H]1[SiH3]

Relaxed:
atom  x (Å)  y (Å)  z (Å)
O1    1.85   -0.91  -1.73
C2    1.04   -0.26  -1.13
N3    0.50   0.94   -1.58
C4    -0.38  1.55   -0.70
O5    -0.96  2.58   -0.86
C6    -0.46  0.64   0.53
N7    0.12   1.42   1.68
O8    -0.64  1.76   2.57
O9    1.32   1.66   1.62
C10   0.39   -0.58  0.20
Si11  -0.61  -2.19  0.05
H12   0.76   1.36   -2.46
H13   -1.49  0.46   0.80
H14   1.18   -0.74  0.93
H15   -1.60  -2.00  -1.03
H16   0.29   -3.31  -0.24
H17   -1.31  -2.38  1.34

0.43 eV higher:
atom  x (Å)  y (Å)  z (Å)
O1    1.83   -0.92  -1.74
C2    1.04   -0.25  -1.17
N3    0.53   0.94   -1.60
C4    -0.39  1.57   -0.68
O5    -0.94  2.57   -0.85
C6    -0.43  0.67   0.51
N7    0.12   1.41   1.68
O8    -0.65  1.78   2.57
O9    1.31   1.68   1.58
C10   0.38   -0.54  0.20
Si11  -0.61  -2.21  0.03
H12   0.75   1.38   -2.49
H13   -1.47  0.48   0.77
H14   1.21   -0.72  0.93
H15   -1.61  -2.02  -1.03
H16   0.32   -3.32  -0.24
H17   -1.34  -2.39  1.37

C=CC[C@@H]1CC[C@@H](COC)CC1

0.54 eV higher:
atom  x (Å)  y (Å)  z (Å)
C1    0.94   4.27   2.15
C2    1.36   3.00   2.24
C3    1.82   2.17   1.08
C4    0.97   0.92   0.86
C5    1.59   0.03   -0.21
C6    0.76   -1.22  -0.47
C7    -0.67  -0.87  -0.85
C8    -1.52  -2.10  -1.08
O9    -0.98  -2.85  -2.15
C10   -1.72  -4.02  -2.38
C11   -1.30  0.01   0.22
C12   -0.47  1.26   0.49
H13   0.92   4.78   1.20
H14   0.62   4.82   3.02
H15   1.37   2.42   3.41
H16   1.81   2.78   0.17
H17   2.85   1.86   1.25
H18   0.95   0.35   1.80
H19   2.61   -0.25  0.08
H20   1.68   0.60   -1.14
H21   0.73   -1.84  0.44
H22   1.21   -1.83  -1.25
H23   -0.65  -0.31  -1.79
H24   -2.55  -1.82  -1.31
H25   -1.53  -2.72  -0.17
H26   -2.76  -3.79  -2.63
H27   -1.71  -4.68  -1.50
H28   -1.26  -4.54  -3.22
H29   -1.39  -0.56  1.15
H30   -2.32  0.30   -0.07
H31   -0.92  1.87   1.27
H32   -0.45  1.88   -0.42

Relaxed:
atom  x (Å)  y (Å)  z (Å)
C1    0.94   4.27   2.15
C2    1.36   3.00   2.24
C3    1.82   2.17   1.08
C4    0.97   0.92   0.86
C5    1.59   0.03   -0.21
C6    0.76   -1.22  -0.47
C7    -0.67  -0.87  -0.85
C8    -1.52  -2.10  -1.08
O9    -0.98  -2.85  -2.15
C10   -1.72  -4.02  -2.38
C11   -1.30  0.01   0.22
C12   -0.47  1.26   0.49
H13   0.92   4.78   1.20
H14   0.62   4.82   3.02
H15   1.37   2.52   3.21
H16   1.81   2.78   0.17
H17   2.85   1.86   1.25
H18   0.95   0.35   1.80
H19   2.61   -0.25  0.08
H20   1.68   0.60   -1.14
H21   0.73   -1.84  0.44
H22   1.21   -1.83  -1.25
H23   -0.65  -0.31  -1.79
H24   -2.55  -1.82  -1.31
H25   -1.53  -2.72  -0.17
H26   -2.76  -3.79  -2.63
H27   -1.71  -4.68  -1.50
H28   -1.26  -4.54  -3.22
H29   -1.39  -0.56  1.15
H30   -2.32  0.30   -0.07
H31   -0.92  1.87   1.27
H32   -0.45  1.88   -0.42